Calculated reaction energies (gas phase, 298.15 K, from a machine-learned potential, ±3 kJ/mol):

reaction: heat of reaction (kJ/mol)
COC(O)(Cl)C[Si](C)(C)C + methane, C -> CC[Si](C)(C)C + COC(O)Cl: 40
COC(O)(Cl)C[Si](C)(C)C + water, O -> COC(O)(O)C[Si](C)(C)C + hydrogen chloride, Cl: -9